Calculated geometry and vibrations (isolated molecules, Å, at the energy minimum)

**CC(=O)NC(=O)CC(=O)C1CC1, C8H11NO3**

Harmonic vibrations (cm^-1): 33, 44, 52, 82, 99, 120, 151, 224, 244, 260, 312, 360, 418, 526, 557, 592, 598, 655, 669, 716, 792, 832, 840, 876, 900, 929, 966, 1009, 1022, 1054, 1063, 1094, 1102, 1121, 1125, 1186, 1214, 1226, 1244, 1313, 1350, 1401, 1429, 1448, 1463, 1474, 1493, 1502, 1512, 1758, 1777, 1795, 3054, 3072, 3127, 3133, 3154, 3157, 3178, 3192, 3248, 3260, 3606
Zero-point energy: 116.1 kcal/mol
Entropy at 298.15 K (vibrations below 60 cm^-1 counted as 60): 470.1 J/(mol K)
Rotational constants (GHz): 1.420, 0.682, 0.522

23
C8H11NO3
C 0.146 -2.274 -2.595
C 0.580 -1.336 -1.500
O 0.428 -1.574 -0.323
N 1.163 -0.172 -1.974
C 1.552 0.971 -1.276
O 2.029 1.895 -1.892
C 1.349 0.995 0.212
C -0.125 1.003 0.577
O -0.983 1.202 -0.257
C -0.441 0.770 2.003
C -1.756 1.307 2.518
C -1.616 -0.151 2.270
H -0.675 -1.825 -3.153
H 0.962 -2.468 -3.290
H -0.186 -3.204 -2.147
H 1.258 -0.067 -2.972
H 1.808 1.912 0.584
H 1.822 0.138 0.688
H 0.396 0.717 2.684
H -2.330 1.877 1.804
H -1.771 1.657 3.538
H -1.524 -0.817 3.113
H -2.087 -0.557 1.388

**CC(=O)NC(=O)CC(=O)[C@H]1CO1, C7H9NO4**

Harmonic vibrations (cm^-1): 34, 36, 65, 93, 107, 151, 195, 214, 241, 279, 361, 400, 484, 501, 540, 570, 608, 642, 743, 746, 828, 856, 881, 898, 948, 991, 1015, 1048, 1066, 1100, 1138, 1172, 1175, 1232, 1250, 1257, 1298, 1336, 1398, 1417, 1460, 1482, 1484, 1526, 1534, 1759, 1774, 1793, 3070, 3083, 3113, 3146, 3171, 3178, 3180, 3218, 3546
Zero-point energy: 101.3 kcal/mol
Entropy at 298.15 K (vibrations below 60 cm^-1 counted as 60): 460.2 J/(mol K)
Rotational constants (GHz): 1.881, 0.521, 0.453

21
C7H9NO4
C -0.666 -2.063 2.576
C -0.139 -2.436 1.225
O -0.174 -3.557 0.777
N 0.444 -1.431 0.435
C 0.540 -0.081 0.676
O 0.093 0.484 1.649
C 1.277 0.675 -0.422
C 0.551 0.538 -1.745
O 0.562 -0.501 -2.369
C -0.238 1.707 -2.231
C -1.007 2.501 -1.260
O 0.205 2.996 -1.812
H -1.004 -2.973 3.059
H 0.102 -1.569 3.166
H -1.484 -1.352 2.479
H 0.754 -1.760 -0.471
H 2.268 0.241 -0.551
H 1.366 1.712 -0.115
H -0.578 1.631 -3.255
H -0.964 2.247 -0.207
H -1.907 2.991 -1.606

**CC(=O)NC(=O)CC(=O)Cc1ccccc1, C12H13NO3**

Harmonic vibrations (cm^-1): 16, 38, 48, 60, 69, 94, 103, 168, 206, 222, 239, 301, 342, 390, 396, 410, 477, 513, 528, 544, 575, 613, 628, 643, 709, 722, 754, 764, 823, 837, 860, 890, 926, 942, 977, 990, 1001, 1010, 1019, 1048, 1050, 1067, 1085, 1114, 1171, 1176, 1201, 1214, 1225, 1250, 1298, 1301, 1318, 1335, 1364, 1416, 1460, 1465, 1478, 1481, 1489, 1525, 1532, 1632, 1651, 1756, 1775, 1792, 3060, 3066, 3074, 3128, 3143, 3152, 3171, 3174, 3177, 3188, 3199, 3209, 3545
Zero-point energy: 145.5 kcal/mol
Entropy at 298.15 K (vibrations below 60 cm^-1 counted as 60): 520.9 J/(mol K)
Rotational constants (GHz): 0.651, 0.525, 0.396

29
C12H13NO3
C -2.229 2.084 -0.883
C -1.651 2.179 0.494
O -2.307 2.420 1.482
N -0.276 1.960 0.656
C 0.651 1.570 -0.285
O 0.449 1.518 -1.475
C 2.012 1.217 0.314
C 1.883 0.289 1.509
O 1.612 0.733 2.605
C 1.981 -1.195 1.238
C 0.818 -1.575 0.349
C -0.483 -1.490 0.850
C -1.571 -1.755 0.029
C -1.370 -2.106 -1.303
C -0.079 -2.195 -1.807
C 1.010 -1.929 -0.984
H -3.295 2.267 -0.805
H -2.032 1.101 -1.306
H -1.759 2.807 -1.545
H 0.020 1.968 1.624
H 2.597 0.779 -0.489
H 2.482 2.138 0.659
H 1.947 -1.716 2.193
H 2.923 -1.417 0.736
H -0.640 -1.205 1.883
H -2.574 -1.685 0.428
H -2.217 -2.309 -1.944
H 0.083 -2.465 -2.841
H 2.015 -1.990 -1.382

**CC(=O)NC(=O)CC(=O)N(C)C, C7H12N2O3**

Harmonic vibrations (cm^-1): 28, 40, 58, 69, 91, 113, 124, 161, 194, 213, 233, 322, 366, 396, 423, 467, 528, 564, 582, 636, 653, 732, 783, 827, 864, 972, 992, 1015, 1048, 1067, 1090, 1122, 1134, 1176, 1213, 1262, 1293, 1302, 1313, 1417, 1440, 1451, 1460, 1482, 1485, 1487, 1504, 1518, 1521, 1535, 1556, 1708, 1770, 1791, 3032, 3037, 3069, 3092, 3098, 3103, 3146, 3159, 3175, 3178, 3178, 3510
Zero-point energy: 123.5 kcal/mol
Entropy at 298.15 K (vibrations below 60 cm^-1 counted as 60): 492.3 J/(mol K)
Rotational constants (GHz): 1.597, 0.532, 0.464

24
C7H12N2O3
C -3.299 0.609 1.742
C -2.125 -0.225 2.153
O -1.883 -0.518 3.301
N -1.263 -0.701 1.155
C -1.291 -0.472 -0.201
O -2.102 0.222 -0.776
C -0.177 -1.193 -0.944
C 1.175 -0.878 -0.327
O 1.544 -1.519 0.651
N 1.901 0.125 -0.868
C 1.439 1.006 -1.925
C 3.226 0.399 -0.344
H -2.966 1.508 1.228
H -3.854 0.860 2.640
H -3.926 0.066 1.038
H -0.479 -1.241 1.507
H -0.265 -0.943 -1.995
H -0.312 -2.266 -0.817
H 1.769 2.019 -1.697
H 0.357 1.020 -1.986
H 1.855 0.721 -2.893
H 3.237 1.350 0.189
H 3.503 -0.397 0.337
H 3.938 0.450 -1.167